Tautomeric equilibria (computed, isolated molecules, 298.15 K, ±0.4 kcal/mol)

tautomer A	tautomer B	ΔH (A to B) (kcal/mol)	ΔG (A to B) (kcal/mol)
C#CN1CCC(=CO)C1	C#CN1CCC(C=O)C1	-7.7	-8.2
C=CN1CCC(=CO)C1	C=CN1CCC(C=O)C1	-7.5	-7.7
CC(O)=C1CCN(C)C1	CC(=O)C1CCN(C)C1	-9.3	-9.6
C=C(O)C1CCN(C)C1	CC(=O)C1CCN(C)C1	-8.0	-9.5
C=C(O)C1CCN(S)C1	CC(=O)C1CCN(S)C1	-9.6	-10.9
CC(O)=C1CCN(S)C1	CC(=O)C1CCN(S)C1	-9.2	-9.5
CC(O)=C1CCNC1	CC(=O)C1CCNC1	-9.3	-9.6
C=C(O)C1CCNC1	CC(=O)C1CCNC1	-8.0	-9.6
C=C(O)N1CCC(F)C1	CC(=O)N1CCC(F)C1	-24.3	-24.7